**Conformers (calculated, isolated molecules, atoms numbered as in the SMILES, hydrogens last, ±0.1 kcal/mol)**

C=C[C@H](OC/C=C/CC(=O)O)P(C)C

conformer: shape | ΔE (kcal/mol)
1: C1-C2-C3-O4 -133°; C2-C3-O4-C5 65°; C3-O4-C5-C6 64°; O4-C5-C6-C7 -113°; C6-C7-C8-C9 -119° | 0.00
2: C1-C2-C3-O4 13°; C2-C3-O4-C5 81°; C3-O4-C5-C6 -175°; O4-C5-C6-C7 2°; C6-C7-C8-C9 128° | 0.05
3: C1-C2-C3-O4 14°; C2-C3-O4-C5 82°; C3-O4-C5-C6 -173°; O4-C5-C6-C7 -122°; C6-C7-C8-C9 -131° | 0.38
4: C1-C2-C3-O4 8°; C2-C3-O4-C5 108°; C3-O4-C5-C6 -65°; O4-C5-C6-C7 121°; C6-C7-C8-C9 -127° | 0.78
5: C1-C2-C3-O4 -137°; C2-C3-O4-C5 70°; C3-O4-C5-C6 177°; O4-C5-C6-C7 125°; C6-C7-C8-C9 -125° | 1.94

C=C[C@H](OC/C=C\CC(=O)O)P(C)C

1: C1-C2-C3-O4 -139°; C2-C3-O4-C5 74°; C3-O4-C5-C6 74°; O4-C5-C6-C7 -111°; C6-C7-C8-C9 118° | 0.00
2: C1-C2-C3-O4 13°; C2-C3-O4-C5 79°; C3-O4-C5-C6 -166°; O4-C5-C6-C7 118°; C6-C7-C8-C9 -130° | 1.07
3: C1-C2-C3-O4 14°; C2-C3-O4-C5 78°; C3-O4-C5-C6 72°; O4-C5-C6-C7 -112°; C6-C7-C8-C9 -121° | 1.08
4: C1-C2-C3-O4 13°; C2-C3-O4-C5 81°; C3-O4-C5-C6 -173°; O4-C5-C6-C7 -120°; C6-C7-C8-C9 -126° | 1.65
5: C1-C2-C3-O4 24°; C2-C3-O4-C5 165°; C3-O4-C5-C6 179°; O4-C5-C6-C7 76°; C6-C7-C8-C9 -102°; hydrogen bond O11-H···O4 1.87 Å | 2.11

OC[C@H](CF)CC(F)(F)F

1: H11-O1-C2-C3 -58°; O1-C2-C3-C4 77°; C2-C3-C4-F5 -59°; C2-C3-C6-C7 -152°; C3-C6-C7-F8 180° | 0.00
2: H11-O1-C2-C3 172°; O1-C2-C3-C4 -59°; C2-C3-C4-F5 -63°; C2-C3-C6-C7 -153°; C3-C6-C7-F8 -60° | 0.47
3: H11-O1-C2-C3 -170°; O1-C2-C3-C4 66°; C2-C3-C4-F5 57°; C2-C3-C6-C7 -168°; C3-C6-C7-F8 170° | 0.48
4: H11-O1-C2-C3 -180°; O1-C2-C3-C4 -58°; C2-C3-C4-F5 -66°; C2-C3-C6-C7 -66°; C3-C6-C7-F8 -169° | 0.64
5: H11-O1-C2-C3 -80°; O1-C2-C3-C4 -61°; C2-C3-C4-F5 -69°; C2-C3-C6-C7 -84°; C3-C6-C7-F8 -58° | 1.05

18
OC[C@H](CF)CC(F)(F)F conformer 1, 0.00 kcal/mol
O -2.0213 -0.8411 -1.0574
C -1.7904 0.1045 -0.0328
C -0.3082 0.4122 0.1838
C 0.2204 1.3332 -0.8967
F 0.0428 0.7394 -2.1532
C 0.4882 -0.8894 0.2993
C 1.7318 -0.7611 1.1316
F 2.3865 -1.9232 1.2110
F 1.4546 -0.3778 2.3871
F 2.5944 0.1419 0.6366
H -1.6353 -0.4948 -1.8655
H -2.2032 -0.3348 0.8740
H -2.3291 1.0377 -0.2278
H -0.2326 0.9672 1.1240
H 1.2815 1.5397 -0.7888
H -0.3383 2.2683 -0.9092
H -0.1201 -1.6627 0.7659
H 0.7784 -1.2592 -0.6820

18
OC[C@H](CF)CC(F)(F)F conformer 2, 0.47 kcal/mol
O -0.3171 2.6213 -0.5111
C -0.0804 1.3269 -1.0387
C -0.1696 0.3342 0.1094
C 0.8498 0.6676 1.1808
F 2.1325 0.5428 0.6477
C 0.0049 -1.0840 -0.4359
C -0.6671 -2.1426 0.3924
F -0.2075 -2.1840 1.6513
F -0.4779 -3.3577 -0.1342
F -1.9913 -1.9488 0.4701
H -0.1376 3.2687 -1.1934
H 0.9094 1.2655 -1.4991
H -0.8314 1.0728 -1.7918
H -1.1602 0.4400 0.5588
H 0.7827 -0.0103 2.0276
H 0.7298 1.6963 1.5092
H -0.4294 -1.1675 -1.4322
H 1.0603 -1.3412 -0.5111

18
OC[C@H](CF)CC(F)(F)F conformer 3, 0.48 kcal/mol
O -0.8522 1.8987 0.9550
C -0.4663 1.6429 -0.3897
C -0.1521 0.1606 -0.5077
C -1.4087 -0.6657 -0.3022
F -2.3653 -0.2708 -1.2308
C 0.9462 -0.2002 0.4928
C 1.5546 -1.5637 0.3111
F 2.6385 -1.7082 1.0825
F 1.9390 -1.7818 -0.9541
F 0.7117 -2.5553 0.6381
H -1.2049 2.7871 1.0097
H 0.4227 2.2237 -0.6518
H -1.2690 1.8984 -1.0819
H 0.2127 -0.0160 -1.5216
H -1.8222 -0.4991 0.6913
H -1.2272 -1.7258 -0.4544
H 0.5772 -0.1371 1.5150
H 1.7653 0.5124 0.3989

18
OC[C@H](CF)CC(F)(F)F conformer 4, 0.64 kcal/mol
O -2.4038 0.3317 -0.7173
C -1.0193 0.1182 -0.9575
C -0.3327 0.0782 0.3985
C -0.5890 1.3599 1.1650
F 0.0264 2.4256 0.5118
C 1.1748 -0.1491 0.2996
C 1.5900 -1.4961 -0.2270
F 2.9016 -1.6930 -0.0467
F 1.3562 -1.6353 -1.5407
F 0.9516 -2.4991 0.3909
H -2.8563 0.3573 -1.5608
H -0.5966 0.9301 -1.5561
H -0.8634 -0.8210 -1.4871
H -0.7829 -0.7290 0.9816
H -0.1648 1.3064 2.1675
H -1.6524 1.5741 1.2182
H 1.6183 -0.0644 1.2916
H 1.6422 0.6056 -0.3314

C#Cc1ccc(/C=N/[C@]2(Cl)COCO[C@H]2CN)nc1

1: C5-C6-C7-N8 -180°; C7-N8-C9-Cl10 2°; O14-C15-C16-N17 -65°; C15-C16-N17-H31 64°; N8 on C9 equatorial; Cl10 on C9 axial; C16 on C15 equatorial | 0.00
2: C5-C6-C7-N8 -1°; C7-N8-C9-Cl10 -9°; O14-C15-C16-N17 -70°; C15-C16-N17-H31 -179° | 0.90
3: C5-C6-C7-N8 -1°; C7-N8-C9-Cl10 1°; O14-C15-C16-N17 49°; C15-C16-N17-H31 -174°; N8 on C9 equatorial; Cl10 on C9 axial; C16 on C15 equatorial | 1.37
4: C5-C6-C7-N8 -1°; C7-N8-C9-Cl10 178°; O14-C15-C16-N17 -175°; C15-C16-N17-H31 -72°; N8 on C9 equatorial; Cl10 on C9 axial; C16 on C15 equatorial | 2.11
5: C5-C6-C7-N8 0°; C7-N8-C9-Cl10 -141°; O14-C15-C16-N17 -51°; C15-C16-N17-H31 46°; N8 on C9 axial; Cl10 on C9 equatorial; C16 on C15 axial | 2.85